## Torsional profiles (computed, gas phase, the rest relaxed at each angle, atoms numbered as in the SMILES, hydrogens last, from a machine-learned potential, ±0.1 kcal/mol)

### NC1CCCCC1

H8-N1-C2-C3 angle (degrees): torsional energy (kcal/mol)
- 0: 2.2
- 30: 1.0
- 60: 0.0
- 90: 1.0
- 120: 2.1
- 150: 1.1
- 180: 0.2
- 210: 1.1
- 240: 2.1
- 270: 1.0
- 300: 0.0
- 330: 1.0

### FC(F)(F)OC1CCC1

F1-C2-O5-C6 angle (degrees): torsional energy (kcal/mol)
- 0: 2.5
- 30: 1.2
- 60: 0.0
- 90: 1.1
- 120: 2.5
- 150: 1.2
- 180: 0.0
- 210: 1.2
- 240: 2.5
- 270: 1.1
- 300: 0.0
- 330: 1.2

### O=C1NC[C@@H]1C(F)(F)F

C4-C5-C6-F7 angle (degrees): torsional energy (kcal/mol)
- 0: 3.8
- 30: 2.8
- 60: 0.1
- 90: 1.0
- 120: 3.8
- 150: 2.7
- 180: 0.1
- 210: 1.0
- 240: 3.8
- 270: 2.8
- 300: 0.2
- 330: 0.9

### CC(C)(C)C(=O)C1CC1

C2-C5-C7-C8 angle (degrees): torsional energy (kcal/mol)
- 0: 6.6
- 30: 7.5
- 60: 6.5
- 90: 3.3
- 120: 0.6
- 150: 0.0
- 180: 1.0
- 210: 0.0
- 240: 0.6
- 270: 3.3
- 300: 6.5
- 330: 7.5